Conformers of C[Si](C)(C)N[C@@H](F)[C@@H]1SC[C@@H](O)C[C@]1(F)Cl, computed (isolated molecules, atoms numbered as in the SMILES, hydrogens last, ±0.4 kJ/mol)

conformer: shape | energy above the lowest (kJ/mol)
1: C1-Si2-N5-C6 -62°; Si2-N5-C6-F7 84°; N5-C6-C8-S9 178°; C10-C11-O12-H32 -69°; C6 on C8 equatorial; O12 on C11 equatorial; F15 on C14 equatorial; Cl16 on C14 axial | 0.0
2: C1-Si2-N5-C6 178°; Si2-N5-C6-F7 84°; N5-C6-C8-S9 177°; C10-C11-O12-H32 -172°; C6 on C8 equatorial; O12 on C11 equatorial; F15 on C14 equatorial; Cl16 on C14 axial | 1.0
3: C1-Si2-N5-C6 46°; Si2-N5-C6-F7 75°; N5-C6-C8-S9 59°; C10-C11-O12-H32 -70°; C6 on C8 equatorial; O12 on C11 equatorial; F15 on C14 equatorial; Cl16 on C14 axial | 5.1
4: C1-Si2-N5-C6 52°; Si2-N5-C6-F7 -66°; N5-C6-C8-S9 -97°; C10-C11-O12-H32 -172°; C6 on C8 equatorial; O12 on C11 equatorial; F15 on C14 equatorial; Cl16 on C14 axial | 6.6
5: C1-Si2-N5-C6 -75°; Si2-N5-C6-F7 75°; N5-C6-C8-S9 59°; C10-C11-O12-H32 65°; C6 on C8 equatorial; O12 on C11 equatorial; F15 on C14 equatorial; Cl16 on C14 axial | 7.2